Vibrations (calculated, gas phase, harmonic):

C=C(C)[C@@H]1CC[C@@H](C)C1, C9H16:

Harmonic vibrations (cm^-1): 38, 68, 159, 172, 234, 240, 286, 314, 364, 430, 464, 541, 553, 639, 731, 760, 828, 870, 910, 919, 920, 937, 965, 993, 1018, 1032, 1044, 1067, 1099, 1122, 1154, 1177, 1226, 1265, 1287, 1309, 1318, 1324, 1330, 1351, 1358, 1395, 1415, 1417, 1456, 1482, 1491, 1501, 1503, 1504, 1508, 1513, 1697, 3006, 3023, 3026, 3034, 3035, 3054, 3060, 3089, 3091, 3094, 3100, 3106, 3108, 3127, 3139, 3227
Zero-point energy: 6.263 eV
Entropy at 298.15 K (vibrations below 60 cm^-1 counted as 60): 403.1 J/(mol K)
Rotational constants (GHz): 3.110, 0.994, 0.922

C=C(C)[C@@H]1CC[C@H](C)C1, C9H16:

Harmonic vibrations (cm^-1): 42, 74, 117, 173, 194, 246, 296, 302, 355, 433, 483, 517, 547, 588, 723, 788, 847, 863, 910, 921, 927, 939, 984, 1003, 1016, 1022, 1035, 1067, 1104, 1145, 1168, 1210, 1228, 1264, 1285, 1289, 1296, 1313, 1335, 1356, 1390, 1402, 1414, 1419, 1450, 1488, 1493, 1494, 1502, 1503, 1506, 1519, 1700, 2988, 3012, 3023, 3026, 3028, 3039, 3052, 3086, 3088, 3090, 3100, 3106, 3109, 3126, 3148, 3236
Zero-point energy: 6.258 eV
Entropy at 298.15 K (vibrations below 60 cm^-1 counted as 60): 406.7 J/(mol K)
Rotational constants (GHz): 3.364, 0.966, 0.810

C=C(C)[C@@H]1CC[C@@H](C2CC2)C1, C11H18:

Harmonic vibrations (cm^-1): 15, 61, 70, 135, 172, 189, 221, 271, 292, 346, 386, 450, 487, 525, 555, 647, 719, 760, 810, 831, 836, 878, 906, 910, 926, 939, 946, 973, 1000, 1018, 1025, 1027, 1046, 1069, 1072, 1079, 1128, 1132, 1138, 1198, 1201, 1225, 1241, 1252, 1278, 1280, 1307, 1310, 1328, 1339, 1345, 1403, 1418, 1434, 1450, 1473, 1488, 1493, 1498, 1502, 1514, 1518, 1700, 2979, 3028, 3029, 3035, 3042, 3044, 3089, 3095, 3097, 3104, 3125, 3134, 3140, 3146, 3148, 3225, 3237, 3238
Zero-point energy: 7.199 eV
Entropy at 298.15 K (vibrations below 60 cm^-1 counted as 60): 441.4 J/(mol K)
Rotational constants (GHz): 2.396, 0.582, 0.497

C=C(C)[C@@H]1CC[C@H](C2CC2)C1, C11H18:

Harmonic vibrations (cm^-1): 33, 68, 77, 91, 155, 189, 213, 250, 306, 329, 409, 437, 498, 523, 550, 597, 722, 778, 789, 830, 842, 874, 906, 910, 924, 935, 957, 983, 998, 1007, 1016, 1042, 1047, 1067, 1072, 1105, 1124, 1136, 1164, 1202, 1206, 1223, 1229, 1263, 1280, 1285, 1296, 1304, 1333, 1342, 1349, 1401, 1418, 1442, 1450, 1473, 1488, 1493, 1494, 1502, 1516, 1520, 1700, 2984, 3002, 3022, 3028, 3040, 3054, 3087, 3090, 3095, 3110, 3125, 3138, 3140, 3146, 3147, 3226, 3236, 3239
Zero-point energy: 7.195 eV
Entropy at 298.15 K (vibrations below 60 cm^-1 counted as 60): 444.7 J/(mol K)
Rotational constants (GHz): 2.707, 0.539, 0.476

C=C(C)[C@@H]1CC[C@@H](CC)C1, C10H18:

Harmonic vibrations (cm^-1): 21, 71, 112, 155, 177, 194, 234, 244, 299, 349, 397, 422, 483, 538, 553, 598, 725, 767, 808, 843, 883, 909, 928, 942, 952, 977, 1003, 1018, 1026, 1045, 1061, 1073, 1098, 1132, 1171, 1189, 1224, 1253, 1277, 1288, 1298, 1320, 1325, 1329, 1338, 1370, 1395, 1403, 1416, 1418, 1450, 1488, 1492, 1495, 1497, 1502, 1507, 1512, 1514, 1701, 2989, 3011, 3016, 3024, 3028, 3034, 3035, 3042, 3058, 3087, 3088, 3096, 3100, 3107, 3115, 3125, 3148, 3236
Zero-point energy: 7.039 eV
Entropy at 298.15 K (vibrations below 60 cm^-1 counted as 60): 430.1 J/(mol K)
Rotational constants (GHz): 3.076, 0.666, 0.582

C=C(C)[C@@H]1CC[C@@H](Cl)C1, C8H13Cl:

Harmonic vibrations (cm^-1): 40, 75, 115, 181, 194, 261, 319, 355, 386, 474, 546, 564, 634, 727, 748, 788, 850, 910, 921, 926, 957, 970, 1003, 1021, 1036, 1075, 1086, 1116, 1181, 1204, 1234, 1274, 1280, 1294, 1311, 1330, 1338, 1351, 1404, 1419, 1452, 1481, 1488, 1491, 1502, 1512, 1701, 3026, 3030, 3037, 3050, 3063, 3090, 3109, 3121, 3127, 3128, 3129, 3150, 3236
Zero-point energy: 5.258 eV
Entropy at 298.15 K (vibrations below 60 cm^-1 counted as 60): 403.5 J/(mol K)
Rotational constants (GHz): 2.625, 0.776, 0.749